# Tautomers (calculated, gas phase, 298.15 K, from a machine-learned potential, ±1.2 kJ/mol)

tautomer A: tautomer B; ΔH (A to B) (kJ/mol); ΔG (A to B) (kJ/mol)
OCCCC=S: OCCC=CS; -9.5; -6.2
S=CCS: SC=CS; -10.0; -11.5
S=CCc1ccco1: SC=Cc1ccco1; -21.9; -21.1
[SiH3]CC=S: [SiH3]C=CS; -0.4; -0.4
C=C(O)CC=C=[N+]([O-])O: CC(=O)CC=C[N+](=O)[O-]; -206.9; -205.7
CC(=O)CC=C=[N+]([O-])O: CC(=O)CC=C[N+](=O)[O-]; -156.1; -158.1
CC(O)=CC=C[N+](=O)[O-]: CC(=O)CC=C[N+](=O)[O-]; -14.8; -16.8
CC(O)=CC=C=[N+]([O-])O: CC(=O)CC=C[N+](=O)[O-]; -172.2; -172.1
[O-][N+](O)=C=CCCO: O=[N+]([O-])C=CCCO; -160.4; -157.3
O=[N+]([O-])CC=S: O=[N+]([O-])C=CS; -19.0; -15.3
[O-][N+](O)=C=CS: O=[N+]([O-])C=CS; -180.4; -175.0
[O-][N+](O)=CC=S: O=[N+]([O-])C=CS; -31.2; -30.4
C#CCC=S: C#CC=CS; -29.0; -27.4